A relaxed molecule: calculated positions (Å); atoms in the order of the SMILES, hydrogens last

CP(C)[C@@H](CO)OP(=O)(O)O

C4 [C@@H]: H18, C5, O7 clockwise seen from P2

atom	x (Å)	y (Å)	z (Å)
C1	-2.507	-0.211	0.578
P2	-1.410	1.243	0.804
C3	-1.538	1.985	-0.866
C4	0.246	0.432	0.603
C5	0.636	-0.355	1.840
O6	1.892	-1.009	1.691
O7	0.268	-0.425	-0.556
P8	1.664	-0.822	-1.197
O9	2.721	0.145	-0.899
O10	1.909	-2.316	-0.787
O11	1.325	-1.020	-2.720
H12	-2.230	-0.792	-0.300
H13	-3.528	0.151	0.464
H14	-2.479	-0.848	1.460
H15	-1.370	1.246	-1.648
H16	-0.812	2.790	-0.964
H17	-2.532	2.414	-0.983
H18	0.972	1.234	0.444
H19	0.647	0.321	2.697
H20	-0.086	-1.149	2.030
H21	2.536	-0.364	1.373
H22	1.986	-2.347	0.180
H23	1.688	-0.301	-3.245